Electron affinities of radicals (computed, isolated molecules, 298.15 K, machine-learned potential, ±0.02 eV)

radical	anion	electron affinity (eV)
COC(O)CB([O])O	COC(O)CB([O-])O	3.023
COC(=O)[CH]C=NCCc1ccccc1	COC(=O)[CH-]C=NCCc1ccccc1	2.349